**Isomers, computed (isolated molecules, 298.15 K)**

**C8H15NO4 (±0.6 kcal/mol)**

isomer	relative enthalpy (kcal/mol)
CC(=O)CC[C@@H](O)[C@@H](O)NC(C)=O	0.0
CO[C@@](O)(CNC(C)=O)CC(C)=O	6.8
COC(=O)C[C@@H](OC(C)=O)N(C)C	12.3
CC(=O)O[C@@H](C[N+](=O)[O-])C(C)(C)C	63.9

**C7H16NOP (±0.2 kcal/mol)**

isomer	relative enthalpy (kcal/mol)
CP(C)[C@@H](CN)C[C@H]1CO1	0.0
CP(C)[C@@H](CN)C[C@@H]1CO1	0.4

**C9H14O3 (±0.5 kcal/mol)**

isomer	relative enthalpy (kcal/mol)
COC(=O)CC(=C=O)C(C)(C)C	0.0
CC(=O)C[C@@H](O)C(=O)CC1CC1	8.3
C#CC[C@@](O)(CCC(C)=O)OC	28.3
O=C(CC1CCC1)[C@@H](O)[C@@H]1CO1	36.4

**C8H17N3O (±0.5 kcal/mol)**

isomer	relative enthalpy (kcal/mol)
CN(C)C1CCN(C(N)=O)CC1	0.0
CN(C)N1CCC(C(N)=O)CC1	23.5

**C13H11FO2S (±0.7 kcal/mol)**

isomer	relative enthalpy (kcal/mol)
CS(=O)(=O)c1ccc(-c2ccc(F)cc2)cc1	0.0
CS(=O)(=O)c1c(F)cccc1-c1ccccc1	9.6
Fc1ccc(CC(=S)OCc2ccco2)cc1	22.0

**C17H19N5 (±0.3 kcal/mol)**

isomer	relative enthalpy (kcal/mol)
C(#C[C@@H]1NCN[C@@H]2CC[C@H]12)c1cc[nH]c1/N=C/c1cc[nH]c1	0.0
C(#C[C@@H]1NCN[C@@H]2CC[C@H]12)c1cc[nH]c1/N=C\c1cc[nH]c1	1.6
C(#C[C@@H]1NCN[C@@H]2CC[C@@H]12)c1cc[nH]c1/N=C/c1cc[nH]c1	6.7
C(#C[C@@H]1NCN[C@@H]2CC[C@@H]12)c1cc[nH]c1/N=C\c1cc[nH]c1	10.6